**Computed electron affinities of radicals (isolated molecules, 298.15 K, from a machine-learned potential, ±0.5 kcal/mol)**

| radical | anion | electron affinity (kcal/mol) |
| --- | --- | --- |
| [NH]C(=O)CC(O)C(O)F | [NH-]C(=O)CC(O)C(O)F | 86.4 |
| NC(=O)[CH]C(O)C(O)F | NC(=O)[CH-]C(O)C(O)F | 56.1 |
| NC(=O)CC([O])C(O)F | NC(=O)CC([O-])C(O)F | 81.9 |
| NC(=O)CC(O)C([O])F | NC(=O)CC(O)C([O-])F | 82.0 |
| C=C[N]C(C#N)C(=O)O | C=C[N-]C(C#N)C(=O)O | 61.8 |
| C=CN[C](C#N)C(=O)O | C=CN[C-](C#N)C(=O)O | 53.2 |
| C[C](CC1CC1)S(C)(=O)=O | C[C-](CC1CC1)S(C)(=O)=O | 40.5 |
| [CH2]S(=O)(=O)C(C)CC1CC1 | [CH2-]S(=O)(=O)C(C)CC1CC1 | 52.4 |